## Bonds broken and formed, calculated (gas phase, 298.15 K, bond dissociation enthalpies in kJ/mol, ±3 kJ/mol)

COC(=O)c1ccc2cccc(C(C)C)c2c1 + methane (C) -> methyl acetate (COC(C)=O) + 1-isopropylnaphthalene (CC(C)c1cccc2ccccc12)
Broken: C-C in COC(=O)c1ccc2cccc(C(C)C)c2c1 453, C-H in methane (C) 438
Formed: C-C in methyl acetate (COC(C)=O) 395, C-H in 1-isopropylnaphthalene (CC(C)c1cccc2ccccc12) 471
ΔH = 891 - 866 = 25 kJ/mol

COC(=O)c1ccc2cccc(Cl)c2c1 + water (O) -> methanol (CO) + O=C(O)c1ccc2cccc(Cl)c2c1
Broken: C-O in COC(=O)c1ccc2cccc(Cl)c2c1 368, O-H in water (O) 496
Formed: C-O in methanol (CO) 384, O-H in O=C(O)c1ccc2cccc(Cl)c2c1 459
ΔH = 864 - 843 = 21 kJ/mol